Isomers (computed, gas phase, 298.15 K):

C10H10F3NO3S (±0.8 kcal/mol)

isomer: ΔH relative to the lowest isomer listed (kcal/mol)
CS(=O)(=O)c1cccc(NC(=O)CC(F)(F)F)c1: 1.9
CC(=O)c1cccc(S(=O)(=O)NCC(F)(F)F)c1: 12.1
CS(=O)(=O)CC(=O)Nc1cccc(C(F)(F)F)c1: 0.0
CC(=O)CNS(=O)(=O)c1cccc(C(F)(F)F)c1: 12.8

C12H17F3N2O2S (±0.3 kcal/mol)

CN([C@@H]1CCSC1)[C@@H](COc1ccc[nH]1)OC(F)(F)F: 3.0
CN([C@@H]1CCSC1)[C@H](COc1ccc[nH]1)OC(F)(F)F: 0.0

C6H5NS2 (±0.4 kcal/mol)

C#Cc1csc(SC)n1: 41.3
C#Cc1nc(SC)cs1: 43.6
CSc1ccc(C#N)s1: 10.9
N#CCc1ccc(S)s1: 10.8
c1cnc2c(c1)SCS2: 0.0
S=C=NCc1cccs1: 12.4
CSc1cscc1C#N: 9.5

C10H15NO2 (±0.2 kcal/mol)

CC(C)[C@@H]1C(=O)NC(=O)[C@H]1C1CC1: 0.0
CC(C)[C@@H]1C(=O)NC(=O)[C@@H]1C1CC1: 1.8